# Conformers (calculated, gas phase, atoms numbered as in the SMILES, hydrogens last, from a machine-learned potential, ±0.4 kJ/mol)

## COCC(=O)[C@H](O)CC#N

| conformer | shape | ΔE (kJ/mol) |
| --- | --- | --- |
| 1 | C1-O2-C3-C4 -178°; O2-C3-C4-O5 -159°; C3-C4-C6-O7 178°; C4-C6-O7-H17 -3°; C4-C6-C8-C9 49°; hydrogen bond O7-H···O5 1.99 Å | 0.00 |
| 2 | C1-O2-C3-C4 79°; O2-C3-C4-O5 -152°; C3-C4-C6-O7 177°; C4-C6-O7-H17 -3°; C4-C6-C8-C9 52°; hydrogen bond O7-H···O5 2.00 Å | 2.44 |
| 3 | C1-O2-C3-C4 -178°; O2-C3-C4-O5 163°; C3-C4-C6-O7 -48°; C4-C6-O7-H17 69°; C4-C6-C8-C9 -172°; hydrogen bond O7-H···O2 2.03 Å | 7.72 |
| 4 | C1-O2-C3-C4 -177°; O2-C3-C4-O5 -174°; C3-C4-C6-O7 -64°; C4-C6-O7-H17 65°; C4-C6-C8-C9 -72°; hydrogen bond O7-H···O2 2.01 Å | 8.52 |
| 5 | C1-O2-C3-C4 -179°; O2-C3-C4-O5 138°; C3-C4-C6-O7 -16°; C4-C6-O7-H17 51°; C4-C6-C8-C9 62°; hydrogen bond O7-H···O2 1.93 Å | 9.32 |

## COCC(=O)[C@H](O)Cc1ccccc1

| conformer | shape | ΔE (kJ/mol) |
| --- | --- | --- |
| 1 | C1-O2-C3-C4 -167°; O2-C3-C4-O5 -155°; C3-C4-C6-O7 -162°; C4-C6-O7-H21 -19°; C4-C6-C8-C9 -68°; hydrogen bond O7-H···O5 2.03 Å | 0.00 |
| 2 | C1-O2-C3-C4 81°; O2-C3-C4-O5 -124°; C3-C4-C6-O7 -4°; C4-C6-O7-H21 -42°; C4-C6-C8-C9 61°; hydrogen bond O7-H···O2 1.94 Å | 2.37 |
| 3 | C1-O2-C3-C4 75°; O2-C3-C4-O5 4°; C3-C4-C6-O7 -142°; C4-C6-O7-H21 -32°; C4-C6-C8-C9 -60°; hydrogen bond O7-H···O5 2.16 Å | 3.97 |
| 4 | C1-O2-C3-C4 177°; O2-C3-C4-O5 125°; C3-C4-C6-O7 5°; C4-C6-O7-H21 40°; C4-C6-C8-C9 57°; hydrogen bond O7-H···O2 1.93 Å | 6.49 |
| 5 | C1-O2-C3-C4 -73°; O2-C3-C4-O5 120°; C3-C4-C6-O7 5°; C4-C6-O7-H21 39°; C4-C6-C8-C9 56°; hydrogen bond O7-H···O2 1.96 Å | 6.58 |

## COCC(=O)[C@H](O)SC

| conformer | shape | ΔE (kJ/mol) |
| --- | --- | --- |
| 1 | C1-O2-C3-C4 -172°; O2-C3-C4-O5 -159°; C3-C4-C6-O7 -167°; C4-C6-O7-H16 -16°; C4-C6-S8-C9 68°; hydrogen bond O7-H···O5 2.04 Å | 0.00 |
| 2 | C1-O2-C3-C4 74°; O2-C3-C4-O5 10°; C3-C4-C6-O7 -157°; C4-C6-O7-H16 -18°; C4-C6-S8-C9 66°; hydrogen bond O7-H···O5 2.05 Å | 5.73 |
| 3 | C1-O2-C3-C4 -169°; O2-C3-C4-O5 -151°; C3-C4-C6-O7 -168°; C4-C6-O7-H16 -26°; C4-C6-S8-C9 -172°; hydrogen bond O7-H···O5 2.11 Å | 6.28 |
| 4 | C1-O2-C3-C4 -75°; O2-C3-C4-O5 2°; C3-C4-C6-O7 -165°; C4-C6-O7-H16 -15°; C4-C6-S8-C9 62°; hydrogen bond O7-H···O5 2.01 Å | 6.53 |